## Computed tautomeric equilibria (gas phase, 298.15 K, ±2 kJ/mol)

tautomer A: tautomer B | ΔH (A to B) (kJ/mol) | ΔG (A to B) (kJ/mol)
CC(C)CN=C(O)OCC1CC1: CC(C)CNC(=O)OCC1CC1 | -82 | -81